Conformers, calculated (gas phase, atoms numbered as in the SMILES, hydrogens last, ±0.004 eV)

**C=C[C@]1(C(=O)OC#N)C[C@H](C(=O)OC)O[C@@H]1Cl**

conformer: shape | energy above the lowest (eV)
1: C1-C2-C3-C4 104°; C2-C3-C4-O5 -118°; C3-C4-O6-C7 -178°; C9-C10-C11-O12 32°; C10-C11-O13-C14 -179° | 0.000
2: C1-C2-C3-C4 102°; C2-C3-C4-O5 -118°; C3-C4-O6-C7 -179°; C9-C10-C11-O12 -116°; C10-C11-O13-C14 179° | 0.034
3: C1-C2-C3-C4 -11°; C2-C3-C4-O5 95°; C3-C4-O6-C7 174°; C9-C10-C11-O12 30°; C10-C11-O13-C14 -179° | 0.039
4: C1-C2-C3-C4 108°; C2-C3-C4-O5 87°; C3-C4-O6-C7 175°; C9-C10-C11-O12 33°; C10-C11-O13-C14 -179° | 0.051

**C=C[C@]1(C(=O)OC#N)C[C@@H](C(=O)OC)O[C@H]1Cl**

1: C1-C2-C3-C4 118°; C2-C3-C4-O5 -116°; C3-C4-O6-C7 180°; C9-C10-C11-O12 -42°; C10-C11-O13-C14 180° | 0.000
2: C1-C2-C3-C4 12°; C2-C3-C4-O5 -107°; C3-C4-O6-C7 -180°; C9-C10-C11-O12 -35°; C10-C11-O13-C14 179° | 0.006
3: C1-C2-C3-C4 -137°; C2-C3-C4-O5 -110°; C3-C4-O6-C7 179°; C9-C10-C11-O12 108°; C10-C11-O13-C14 178° | 0.026
4: C1-C2-C3-C4 131°; C2-C3-C4-O5 58°; C3-C4-O6-C7 178°; C9-C10-C11-O12 -34°; C10-C11-O13-C14 179° | 0.046